## Proton affinities, computed (isolated molecules, 298.15 K, machine-learned potential, ±2 kJ/mol)

### Cc1nccc(Br)n1

ion formed,atom,proton affinity (kJ/mol)
Cc1nc(Br)cc[nH+]1,N,899
Cc1nccc(Br)[nH+]1,N,889

### Cc1nccc(C(F)(F)F)n1

ion formed,atom,proton affinity (kJ/mol)
Cc1nc(C(F)(F)F)cc[nH+]1,N,874
Cc1nccc(C(F)(F)F)[nH+]1,N,868

### Cc1nccc(S)n1

ion formed,atom,proton affinity (kJ/mol)
Cc1nc(S)cc[nH+]1,N,927
Cc1nccc(S)[nH+]1,N,903
Cc1nccc([SH2+])n1,S,753

### ClCc1ccncn1

ion formed,atom,proton affinity (kJ/mol)
ClCc1ccnc[nH+]1,N,895
ClCc1cc[nH+]cn1,N,888

### ClCc1ncccn1

ion formed,atom,proton affinity (kJ/mol)
ClCc1nccc[nH+]1,N,903

### Clc1ccc(-c2ncccn2)cc1

ion formed,atom,proton affinity (kJ/mol)
Clc1ccc(-c2nccc[nH+]2)cc1,N,909

### Clc1nccc(-c2ccccc2)n1

ion formed,atom,proton affinity (kJ/mol)
Clc1nc(-c2ccccc2)cc[nH+]1,N,910
Clc1nccc(-c2ccccc2)[nH+]1,N,904

### Clc1ncccn1

ion formed,atom,proton affinity (kJ/mol)
Clc1nccc[nH+]1,N,869

### FC(F)(F)Oc1ccncn1

ion formed,atom,proton affinity (kJ/mol)
FC(F)(F)Oc1cc[nH+]cn1,N,878
FC(F)(F)Oc1ccnc[nH+]1,N,851
FC(F)(F)[OH+]c1ccncn1,O,660

### FC(F)(F)c1ccc(-c2ccncn2)cc1

ion formed,atom,proton affinity (kJ/mol)
FC(F)(F)c1ccc(-c2cc[nH+]cn2)cc1,N,905
FC(F)(F)c1ccc(-c2ccnc[nH+]2)cc1,N,897